**Conformers, calculated (isolated molecules, atoms numbered as in the SMILES, hydrogens last, from a machine-learned potential, ±0.1 kcal/mol)**

CS(=O)(=O)c1cc(Br)ccc1S[C@H]1N[C@@H]2CC[C@H](NN)C[C@H]2N1

| conformer | shape | energy above the lowest (kcal/mol) |
| --- | --- | --- |
| 1 | C1-S2-C5-C6 -118°; C10-C11-S12-C13 -73°; C11-S12-C13-N14 176°; C17-C18-N19-N20 73°; C18-N19-N20-H39 -88°; N14 on C15 equatorial; N19 on C18 axial; N23 on C22 equatorial; hydrogen bond N23-H···O4 2.08 Å | 0.00 |
| 2 | C1-S2-C5-C6 -121°; C10-C11-S12-C13 -78°; C11-S12-C13-N14 -66°; C17-C18-N19-N20 168°; C18-N19-N20-H39 -32°; hydrogen bond N14-H···O3 2.03 Å | 0.18 |
| 3 | C1-S2-C5-C6 -118°; C10-C11-S12-C13 -84°; C11-S12-C13-N14 -66°; C17-C18-N19-N20 64°; C18-N19-N20-H39 -34°; N14 on C15 equatorial; N19 on C18 axial; N23 on C22 equatorial; hydrogen bond N14-H···O3 2.04 Å | 0.79 |
| 4 | C1-S2-C5-C6 108°; C10-C11-S12-C13 -36°; C11-S12-C13-N14 83°; C17-C18-N19-N20 72°; C18-N19-N20-H39 -88°; N14 on C15 equatorial; N19 on C18 axial; N23 on C22 equatorial | 1.15 |
| 5 | C1-S2-C5-C6 -115°; C10-C11-S12-C13 -106°; C11-S12-C13-N14 10°; C17-C18-N19-N20 168°; C18-N19-N20-H39 155°; N14 on C15 equatorial; N19 on C18 axial; N23 on C22 equatorial | 1.68 |

CS(=O)(=O)c1cc(Br)ccc1S[C@H]1N[C@@H]2CC[C@@H](NN)C[C@H]2N1

| conformer | shape | energy above the lowest (kcal/mol) |
| --- | --- | --- |
| 1 | C1-S2-C5-C6 -116°; C10-C11-S12-C13 -94°; C11-S12-C13-N14 69°; C17-C18-N19-N20 -72°; C18-N19-N20-H39 -88°; N14 on C15 equatorial; N19 on C18 equatorial; N23 on C22 equatorial | 0.00 |
| 2 | C1-S2-C5-C6 -117°; C10-C11-S12-C13 -93°; C11-S12-C13-N14 69°; C17-C18-N19-N20 -175°; C18-N19-N20-H39 -90°; N14 on C15 equatorial; N19 on C18 equatorial; N23 on C22 equatorial | 0.19 |
| 3 | C1-S2-C5-C6 -115°; C10-C11-S12-C13 -94°; C11-S12-C13-N14 69°; C17-C18-N19-N20 -174°; C18-N19-N20-H39 85°; N14 on C15 equatorial; N19 on C18 equatorial; N23 on C22 equatorial | 0.52 |
| 4 | C1-S2-C5-C6 -118°; C10-C11-S12-C13 -74°; C11-S12-C13-N14 -174°; C17-C18-N19-N20 -175°; C18-N19-N20-H39 -34°; N14 on C15 equatorial; N19 on C18 equatorial; N23 on C22 equatorial; hydrogen bond N23-H···O4 2.05 Å | 1.35 |
| 5 | C1-S2-C5-C6 -119°; C10-C11-S12-C13 -73°; C11-S12-C13-N14 -177°; C17-C18-N19-N20 58°; C18-N19-N20-H39 148°; N14 on C15 equatorial; N19 on C18 equatorial; N23 on C22 equatorial; hydrogen bond N23-H···O4 2.05 Å | 2.30 |